Computed vibrations (gas phase, harmonic)

NC(=O)[C@@H]1CC[C@](OCC(=O)N[C@@H]2SCOC[C@@H]2Cl)(C(F)F)N1, C12H18ClF2N3O4S

Vibrational wavenumbers, cm⁻¹: 11, 26, 34, 38, 52, 57, 66, 73, 96, 112, 157, 170, 188, 193, 212, 240, 269, 284, 293, 308, 320, 339, 349, 356, 373, 384, 396, 420, 469, 509, 518, 528, 534, 548, 583, 590, 606, 622, 643, 666, 721, 732, 737, 752, 764, 808, 840, 846, 898, 907, 948, 960, 962, 970, 970, 1018, 1034, 1054, 1070, 1090, 1093, 1111, 1116, 1121, 1132, 1154, 1182, 1195, 1212, 1225, 1227, 1251, 1261, 1266, 1281, 1295, 1308, 1317, 1337, 1344, 1352, 1358, 1368, 1371, 1376, 1379, 1395, 1408, 1422, 1454, 1485, 1486, 1499, 1507, 1531, 1553, 1602, 1760, 1766, 2996, 3021, 3070, 3074, 3077, 3088, 3116, 3116, 3125, 3127, 3137, 3137, 3140, 3147, 3597, 3600, 3608, 3741
Zero-point energy: 8.749 eV
Entropy at 298.15 K (vibrations below 60 cm^-1 counted as 60): 665.7 J/(mol K)
Rotational constants (GHz): 0.402, 0.128, 0.121

NC(=O)[C@@H]1CC[C@](OCC(=O)N[C@@H]2SCOC[C@H]2Cl)(C(F)F)N1, C12H18ClF2N3O4S

Vibrational wavenumbers, cm⁻¹: 15, 25, 37, 45, 55, 56, 65, 72, 89, 114, 133, 147, 160, 181, 214, 239, 253, 278, 293, 309, 316, 338, 344, 350, 355, 391, 401, 412, 452, 475, 508, 529, 548, 559, 579, 594, 607, 614, 637, 669, 693, 726, 751, 779, 784, 842, 845, 872, 909, 912, 956, 967, 974, 988, 990, 1021, 1037, 1073, 1078, 1087, 1103, 1116, 1124, 1127, 1142, 1165, 1173, 1189, 1207, 1224, 1234, 1239, 1250, 1275, 1288, 1300, 1316, 1330, 1338, 1341, 1347, 1350, 1364, 1368, 1378, 1392, 1399, 1403, 1418, 1457, 1480, 1481, 1490, 1503, 1504, 1549, 1602, 1762, 1770, 3006, 3016, 3017, 3073, 3081, 3082, 3085, 3099, 3107, 3138, 3139, 3143, 3146, 3150, 3542, 3591, 3612, 3735
Zero-point energy: 8.741 eV
Entropy at 298.15 K (vibrations below 60 cm^-1 counted as 60): 672.4 J/(mol K)
Rotational constants (GHz): 0.316, 0.146, 0.117

CC/C=C/C(=O)CC#N, C7H9NO

Vibrational wavenumbers, cm⁻¹: 33, 53, 89, 136, 176, 199, 265, 289, 345, 364, 481, 534, 567, 657, 735, 849, 892, 908, 946, 973, 1012, 1037, 1111, 1120, 1164, 1228, 1296, 1298, 1323, 1346, 1389, 1426, 1453, 1472, 1510, 1516, 1684, 1759, 2298, 3026, 3045, 3054, 3061, 3119, 3128, 3138, 3158, 3193
Zero-point energy: 3.958 eV
Entropy at 298.15 K (vibrations below 60 cm^-1 counted as 60): 414.8 J/(mol K)
Rotational constants (GHz): 2.216, 0.975, 0.704